Proton affinities of CC(C)(C)CN=CCc1ccccc1 (computed, gas phase, 298.15 K, from a machine-learned potential, ±2 kJ/mol)

| ion formed | atom | proton affinity (kJ/mol) |
| --- | --- | --- |
| CC(C)(C)C[NH+]=CCc1ccccc1 | N | 977 |